Bonds broken and formed, computed (isolated molecules, 298.15 K, bond dissociation enthalpies in kcal/mol, ±0.6 kcal/mol):

CN(C)c1cccc(CCC(=O)O)c1 + F → CN(C)c1cccc(CCF)c1 + O=CO: ΔH 18.2 kcal/mol
  broken: C-C in CN(C)c1cccc(CCC(=O)O)c1 94.0, F-H in F 136.3
  formed: C-F in CN(C)c1cccc(CCF)c1 113.7, C-H in O=CO 98.4